Conformers of C#C[C@H]1C[C@H]1/C=C\CC(C)=O (calculated, isolated molecules, atoms numbered as in the SMILES, hydrogens last, machine-learned potential, ±0.1 kcal/mol):

{"conformer": "1", "shape": "C4-C5-C6-C7 -170°; C6-C7-C8-C9 -59°; C7-C8-C9-C10 -50°", "energy_above_the_lowest_kcal_per_mol": 0.00}
{"conformer": "2", "shape": "C4-C5-C6-C7 -145°; C6-C7-C8-C9 -75°; C7-C8-C9-C10 -70°", "energy_above_the_lowest_kcal_per_mol": 0.08}
{"conformer": "3", "shape": "C4-C5-C6-C7 -166°; C6-C7-C8-C9 -102°; C7-C8-C9-C10 78°", "energy_above_the_lowest_kcal_per_mol": 0.20}
{"conformer": "4", "shape": "C4-C5-C6-C7 -144°; C6-C7-C8-C9 103°; C7-C8-C9-C10 -80°", "energy_above_the_lowest_kcal_per_mol": 0.41}